# Geometry and vibrations of CC[N@]1C[C@H]1CC(C)=O, C7H13NO, computed (isolated molecules, Å, at the energy minimum)

22
CC[N@]1C[C@H]1CC(C)=O C7H13NO
C -0.641 1.545 1.574
C 0.758 0.961 1.597
N 0.809 -0.266 0.810
C 2.131 -0.592 0.280
C 1.075 -0.058 -0.611
C 0.324 -0.938 -1.578
C -1.095 -0.417 -1.695
C -2.121 -1.064 -0.808
O -1.355 0.511 -2.430
H -0.681 2.469 2.148
H -0.949 1.768 0.552
H -1.354 0.841 2.001
H 1.480 1.698 1.217
H 1.053 0.712 2.617
H 2.375 -1.645 0.247
H 2.946 0.070 0.546
H 1.182 0.976 -0.926
H 0.334 -1.963 -1.209
H 0.796 -0.896 -2.559
H -1.737 -1.096 0.212
H -3.060 -0.521 -0.856
H -2.272 -2.096 -1.128

Frequencies (harmonic, cm-1): 41, 73, 92, 125, 182, 211, 246, 313, 361, 382, 434, 471, 530, 607, 762, 815, 829, 839, 882, 929, 982, 1006, 1042, 1071, 1102, 1115, 1117, 1134, 1172, 1208, 1228, 1264, 1279, 1320, 1323, 1388, 1394, 1421, 1434, 1470, 1480, 1482, 1500, 1503, 1512, 1521, 1771, 2962, 3038, 3040, 3061, 3071, 3109, 3113, 3117, 3118, 3128, 3131, 3162, 3208
Zero-point energy: 506 kJ/mol
Entropy at 298.15 K (vibrations below 60 cm^-1 counted as 60): 414.7 J/(mol K)
Rotational constants (GHz): 2.197, 1.206, 0.952